Calculated electron affinities of radicals (gas phase, 298.15 K, machine-learned potential, ±0.03 eV):

| radical | anion | electron affinity (eV) |
| --- | --- | --- |
| CC(=O)c1ccc2c([NH])c[nH]c2c1 | CC(=O)c1ccc2c([NH-])c[nH]c2c1 | 1.351 |
| [CH2]C(=O)c1ccc2c(N)c[nH]c2c1 | [CH2-]C(=O)c1ccc2c(N)c[nH]c2c1 | 1.966 |
| [CH2]C(=O)c1ccc2cc[nH]c2c1 | [CH2-]C(=O)c1ccc2cc[nH]c2c1 | 1.982 |
| [CH2]C(=O)c1ccc2c(N(C)C)c[nH]c2c1 | [CH2-]C(=O)c1ccc2c(N(C)C)c[nH]c2c1 | 1.983 |
| [CH2]C(=O)c1ccc2c(CO)c[nH]c2c1 | [CH2-]C(=O)c1ccc2c(CO)c[nH]c2c1 | 2.083 |
| [CH2]C(=O)c1ccc2c(S)c[nH]c2c1 | [CH2-]C(=O)c1ccc2c(S)c[nH]c2c1 | 2.106 |
| CC(=O)c1ccc2c([S])c[nH]c2c1 | CC(=O)c1ccc2c([S-])c[nH]c2c1 | 2.210 |
| CC(=O)c1ccc2c(c1)[N]C=C2N | CC(=O)c1ccc2c(N)c[n-]c2c1 | 2.259 |
| CC(=O)c1ccc2c(C[O])c[nH]c2c1 | CC(=O)c1ccc2c(C[O-])c[nH]c2c1 | 2.277 |
| CC(=O)c1ccc2c(c1)[N]C=C2N(C)C | CC(=O)c1ccc2c(N(C)C)c[n-]c2c1 | 2.297 |
| [CH2]C(=O)c1ccc2c(S(C)(=O)=O)c[nH]c2c1 | [CH2-]C(=O)c1ccc2c(S(C)(=O)=O)c[nH]c2c1 | 2.325 |
| CC(C)(C)C1=C[N]c2cc(C3CC3)ccc21 | CC(C)(C)c1c[n-]c2cc(C3CC3)ccc12 | 2.326 |
| [CH2]C(=O)c1ccc2c([N+](=O)[O-])c[nH]c2c1 | [CH2-]C(=O)c1ccc2c([N+](=O)[O-])c[nH]c2c1 | 2.366 |
| [CH2]S(=O)(=O)c1c[nH]c2cc(C(C)=O)ccc12 | [CH2-]S(=O)(=O)c1c[nH]c2cc(C(C)=O)ccc12 | 2.406 |
| CC(C)(C)C1=C[N]c2cc(Br)ccc21 | CC(C)(C)c1c[n-]c2cc(Br)ccc12 | 2.669 |
| CC(C)(C)C1=C[N]c2cc(C(N)=O)ccc21 | CC(C)(C)c1c[n-]c2cc(C(N)=O)ccc12 | 2.751 |
| CC(C)(C)C1=C[N]c2cc(C(F)(F)F)ccc21 | CC(C)(C)c1c[n-]c2cc(C(F)(F)F)ccc12 | 2.847 |
| CC(=O)c1ccc2c(c1)[N]C=C2 | CC(=O)c1ccc2cc[n-]c2c1 | 2.895 |
| CC(=O)c1ccc2c(c1)[N]C=C2S | CC(=O)c1ccc2c(S)c[n-]c2c1 | 2.911 |
| CC(C)(C)c1c[nH]c2cc(C([NH])=O)ccc12 | CC(C)(C)c1c[nH]c2cc(C([NH-])=O)ccc12 | 2.949 |
| CC(C)(C)C1=C[N]c2cc(C#N)ccc21 | CC(C)(C)c1c[n-]c2cc(C#N)ccc12 | 3.004 |
| CC(=O)c1ccc2c(c1)[N]C=C2CO | CC(=O)c1ccc2c(CO)c[n-]c2c1 | 3.062 |
| CC(=O)c1ccc2c(c1)[N]C=C2S(C)(=O)=O | CC(=O)c1ccc2c(S(C)(=O)=O)c[n-]c2c1 | 3.764 |
| CC(=O)c1ccc2c(c1)[N]C=C2[N+](=O)[O-] | CC(=O)c1ccc2c([N+](=O)[O-])c[n-]c2c1 | 3.869 |